Calculated electron affinities of radicals (isolated molecules, 298.15 K, machine-learned potential, ±3 kJ/mol)

radical                            anion                               electron affinity (kJ/mol)
CC1(C(F)(F)F)C(N[O])CCCC1(Cl)Br    CC1(C(F)(F)F)C(N[O-])CCCC1(Cl)Br    97
CC1(C=O)CCCC(C)(C=N[O])CC1         CC1(C=O)CCCC(C)(C=N[O-])CC1         163
CC1(C(F)(F)N[N]CCO)CCC1C(N)=O      CC1(C(F)(F)N[N-]CCO)CCC1C(N)=O      166
CC1(C=N[O])SC1CN                   CC1(C=N[O-])SC1CN                   196
CC1(C)CCOC1C[O]                    CC1(C)CCOC1C[O-]                    203
CC1(CC[O])CCC1F                    CC1(CC[O-])CCC1F                    207
CC1(C(F)(F)NNCCO)CC[C]1C(N)=O      CC1(C(F)(F)NNCCO)CC[C-]1C(N)=O      209
CC1(C(F)(F)[N]NCCO)CCC1C(N)=O      CC1(C(F)(F)[N-]NCCO)CCC1C(N)=O      218
CC1(C([NH])=O)CCSC1                CC1(C([NH-])=O)CCSC1                298
CC1(C(F)(F)NNCC[O])CCC1C(N)=O      CC1(C(F)(F)NNCC[O-])CCC1C(N)=O      299
CC1(C(O)[S])CC(N)(C(F)(F)F)C1(F)F  CC1(C(O)[S-])CC(N)(C(F)(F)F)C1(F)F  299
CC1(C([NH])=O)CCCC2CC21N           CC1(C([NH-])=O)CCCC2CC21N           304
CC1(C([NH])=O)CNC(F)(Cl)C1         CC1(C([NH-])=O)CNC(F)(Cl)C1         323
CC1(C([O])S)CC(N)(C(F)(F)F)C1(F)F  CC1(C([O-])S)CC(N)(C(F)(F)F)C1(F)F  335
CC1(C(F)(F)NNCCO)CCC1C([NH])=O     CC1(C(F)(F)NNCCO)CCC1C([NH-])=O     347